Calculated positions (Å) and forces (eV/Å, ±0.009), distorted molecules. Atoms in the order of the SMILES, hydrogens last

CN(CCCO)N=O

Energy above the relaxed shape: 1.046 eV

18
positions, forces
C -2.097 -0.524 0.802 -0.279 -0.013 0.005
N -0.945 0.337 0.669 0.425 1.977 -0.509
C 0.395 -0.171 0.927 0.232 -0.068 0.150
C 0.999 -0.883 -0.277 -0.058 -0.011 -0.104
C 1.174 0.028 -1.483 0.106 0.152 0.005
O 2.028 1.117 -1.211 0.132 -0.290 -0.134
N -1.190 1.582 0.306 4.467 2.086 -0.385
O -0.005 2.446 0.133 -4.786 -4.030 0.929
H -2.977 0.057 0.545 -0.004 -0.011 0.000
H -2.013 -1.377 0.130 0.068 0.036 -0.012
H -2.181 -0.887 1.827 0.074 0.044 -0.018
H 0.314 -0.852 1.775 -0.048 -0.029 -0.018
H 1.011 0.677 1.217 -0.078 0.057 -0.057
H 0.376 -1.737 -0.557 -0.004 -0.035 -0.005
H 1.974 -1.273 0.018 -0.024 0.025 0.047
H 0.199 0.378 -1.834 -0.022 0.022 -0.009
H 1.630 -0.537 -2.295 -0.008 -0.030 0.006
H 1.503 1.761 -0.721 -0.192 0.118 0.105

O=C(F)CCO

Energy above the relaxed shape: 0.124 eV

11
positions, forces
O 0.907 -1.177 -1.287 -0.150 0.222 0.133
C 0.046 -0.362 -1.342 -0.048 -0.485 -1.267
F -0.589 -0.143 -2.538 0.297 -0.049 0.663
C -0.493 0.490 -0.275 -0.378 1.876 -0.250
C 0.232 0.296 1.023 0.728 1.750 0.264
O 0.124 -0.964 1.532 -0.027 -1.817 0.221
H -0.456 1.572 -0.610 0.218 -1.124 0.251
H -1.551 0.318 -0.161 -0.413 -0.380 -0.034
H -0.178 0.968 1.785 0.099 0.025 -0.295
H 1.291 0.555 0.871 -0.175 0.146 0.084
H 0.632 -1.530 0.939 -0.151 -0.162 0.229

CC(=O)/C=C(/O)c1cccs1

Energy above the relaxed shape: 0.209 eV

19
positions, forces
C -1.502 0.936 2.926 1.220 -1.085 1.218
C -1.022 0.301 1.657 0.372 0.594 -1.259
O -1.396 -0.797 1.285 -0.089 0.032 0.475
C -0.096 1.167 0.870 -0.904 0.262 1.475
C 0.574 0.934 -0.265 1.408 0.424 -1.017
O 1.433 1.917 -0.724 -0.401 -0.445 -0.048
C 0.682 -0.199 -1.159 -0.384 -0.424 0.020
C -0.034 -1.382 -1.181 -1.218 -0.213 0.609
C 0.338 -2.220 -2.261 0.401 0.291 0.589
C 1.354 -1.664 -2.986 0.265 -1.448 -1.605
S 1.829 -0.160 -2.472 0.002 1.048 0.803
H -1.954 1.885 2.770 -0.397 0.776 -0.245
H -2.175 0.252 3.435 -0.085 0.117 -0.049
H -0.608 1.090 3.589 -0.759 -0.024 -0.512
H 0.064 2.165 1.320 -0.051 -0.606 -0.267
H 1.403 2.654 -0.118 0.016 0.268 0.197
H -0.861 -1.603 -0.451 1.268 0.322 -0.943
H -0.022 -3.214 -2.419 -0.300 -0.230 -0.134
H 1.847 -2.113 -3.866 -0.360 0.342 0.697

Cc1ccc([C@@H](O)[C@@H](O)CC(=O)O)cc1

Energy above the relaxed shape: 1.584 eV

29
positions, forces
C 1.524 1.910 -3.698 0.033 -0.020 0.003
C 1.135 1.550 -2.292 -0.029 0.028 -0.025
C 2.023 0.872 -1.457 0.044 -0.021 -0.017
C 1.679 0.567 -0.148 -0.024 -0.021 0.036
C 0.430 0.922 0.362 -0.018 0.255 0.014
C 0.064 0.528 1.766 0.390 0.775 -1.636
O -1.097 1.226 2.170 0.045 0.117 -0.200
C -0.171 -0.977 1.896 0.723 2.223 -1.591
O -0.462 -0.894 3.227 -1.858 -8.332 2.704
C -1.272 -1.464 0.966 -0.142 -0.142 0.310
C -1.586 -2.915 1.170 -0.154 0.207 -0.301
O -1.197 -3.599 2.089 0.144 0.121 0.372
O -2.379 -3.405 0.205 0.074 -0.029 0.102
C -0.460 1.600 -0.464 0.038 -0.006 -0.034
C -0.106 1.909 -1.774 -0.016 -0.013 -0.024
H 2.143 2.808 -3.712 -0.005 -0.002 -0.003
H 2.098 1.109 -4.164 -0.009 0.015 0.004
H 0.646 2.102 -4.310 -0.011 0.005 -0.009
H 2.997 0.584 -1.834 -0.009 0.008 0.000
H 2.391 0.051 0.486 -0.006 0.014 -0.008
H 0.896 0.771 2.435 -0.016 -0.087 -0.035
H -1.347 0.846 3.019 0.043 0.020 -0.063
H 0.761 -1.498 1.659 0.012 -0.149 0.207
H -0.690 -2.119 3.361 0.713 5.027 0.178
H -2.187 -0.894 1.140 -0.002 0.003 -0.013
H -0.998 -1.311 -0.078 0.058 0.016 0.044
H -2.546 -4.329 0.428 -0.018 -0.020 -0.014
H -1.424 1.889 -0.074 -0.008 0.013 0.008
H -0.810 2.439 -2.403 0.005 0.001 -0.008